Distorted molecules, calculated positions (Å) and forces (kJ/mol/Å, ±0.9). Atoms in the order of the SMILES, hydrogens last

CN(C)/N=C/C=C/C(C)(C)C

Energy above the relaxed shape: 237.4 kJ/mol

| atom | x (Å) | y (Å) | z (Å) | Fx (kJ/mol/Å) | Fy (kJ/mol/Å) | Fz (kJ/mol/Å) |
| --- | --- | --- | --- | --- | --- | --- |
| C1 | 1.412 | -3.724 | -2.496 | -353.2 | 286.6 | -54.9 |
| N2 | 1.759 | -2.314 | -2.135 | 165.3 | -91.2 | 190.6 |
| C3 | 3.026 | -2.366 | -1.285 | -194.1 | 152.0 | 52.3 |
| N4 | 0.700 | -1.669 | -1.520 | -32.4 | -154.3 | -218.6 |
| C5 | 0.847 | -0.761 | -0.665 | 320.7 | 41.5 | 144.1 |
| C6 | -0.231 | 0.021 | -0.277 | -257.9 | 199.7 | 220.3 |
| C7 | -0.108 | 0.985 | 0.708 | -682.1 | -121.7 | -374.1 |
| C8 | -1.338 | 1.868 | 1.210 | 408.5 | -4.3 | -14.8 |
| C9 | -0.912 | 3.398 | 1.010 | -920.2 | -351.6 | -685.5 |
| C10 | -1.407 | 1.619 | 2.691 | -172.9 | -95.5 | 140.6 |
| C11 | -2.578 | 1.515 | 0.528 | -337.9 | 13.6 | 200.6 |
| H12 | 1.181 | -4.335 | -1.644 | 3.1 | -31.4 | 56.2 |
| H13 | 2.204 | -4.100 | -3.057 | 97.4 | -69.1 | -103.1 |
| H14 | 0.412 | -3.563 | -3.098 | 198.7 | -80.4 | 84.8 |
| H15 | 2.778 | -2.674 | -0.248 | 4.9 | -17.7 | -46.9 |
| H16 | 3.454 | -1.354 | -1.174 | -0.4 | -53.9 | -42.8 |
| H17 | 3.683 | -3.052 | -1.738 | 86.1 | -56.4 | -46.9 |
| H18 | 1.816 | -0.484 | -0.114 | -93.5 | -51.1 | -106.1 |
| H19 | -1.241 | -0.241 | -0.683 | 108.0 | 41.0 | 19.8 |
| H20 | 0.733 | 1.165 | 1.147 | 500.1 | 101.2 | 240.5 |
| H21 | -1.737 | 4.032 | 1.323 | 5.4 | 13.5 | 25.8 |
| H22 | -0.835 | 3.533 | -0.149 | 6.1 | -1.8 | 195.5 |
| H23 | -0.117 | 3.591 | 1.410 | 844.6 | 209.3 | 435.8 |
| H24 | -2.246 | 2.257 | 3.028 | 37.7 | -13.8 | 35.1 |
| H25 | -1.751 | 0.541 | 2.979 | 89.4 | 166.5 | -62.3 |
| H26 | -0.504 | 1.910 | 3.253 | -31.7 | -26.6 | -33.8 |
| H27 | -3.445 | 2.161 | 0.972 | 134.1 | -83.9 | -82.4 |
| H28 | -2.931 | 0.481 | 0.729 | 50.5 | 43.4 | -4.8 |
| H29 | -2.580 | 1.650 | -0.505 | 15.9 | 36.2 | -165.2 |

CC(=O)N/C=C/C=C\c1ccccc1

Energy above the relaxed shape: 434.4 kJ/mol

| atom | x (Å) | y (Å) | z (Å) | Fx (kJ/mol/Å) | Fy (kJ/mol/Å) | Fz (kJ/mol/Å) |
| --- | --- | --- | --- | --- | --- | --- |
| C1 | 0.907 | 2.748 | -4.405 | 56.3 | -216.3 | 27.5 |
| C2 | 0.564 | 2.991 | -3.029 | -238.1 | 622.7 | 78.4 |
| O3 | 0.246 | 4.197 | -2.723 | 118.9 | -298.8 | -9.1 |
| N4 | 0.317 | 1.986 | -2.205 | -6.1 | 285.7 | 84.2 |
| C5 | -0.045 | 2.133 | -0.939 | -148.7 | -417.9 | 635.6 |
| C6 | -0.259 | 0.983 | 0.068 | 127.1 | 532.9 | -672.9 |
| C7 | -0.732 | 1.265 | 1.332 | 131.2 | -365.9 | 97.0 |
| C8 | -0.703 | 0.238 | 2.219 | -159.7 | -53.5 | 334.2 |
| C9 | -0.378 | -1.233 | 2.095 | -571.2 | 14.3 | 257.2 |
| C10 | 0.707 | -1.773 | 1.500 | 36.0 | 763.9 | -43.8 |
| C11 | 0.934 | -3.019 | 1.425 | 232.0 | -784.5 | -168.1 |
| C12 | 0.020 | -4.047 | 1.992 | 200.2 | 1054.5 | -127.4 |
| C13 | -1.115 | -3.532 | 2.471 | -164.1 | 103.8 | 234.5 |
| C14 | -1.408 | -2.160 | 2.662 | 431.4 | 47.2 | -251.6 |
| H15 | 1.679 | 3.392 | -4.675 | 56.1 | 157.8 | -89.0 |
| H16 | -0.011 | 2.736 | -4.957 | -6.3 | 25.1 | -71.0 |
| H17 | 1.400 | 1.798 | -4.426 | -0.8 | -105.5 | -59.3 |
| H18 | 0.498 | 1.147 | -2.527 | 96.7 | -491.6 | -167.5 |
| H19 | -0.126 | 3.085 | -0.487 | -13.7 | 102.7 | -37.3 |
| H20 | -0.055 | 0.052 | -0.405 | -19.2 | -97.0 | 49.5 |
| H21 | -0.915 | 2.199 | 1.704 | -68.0 | 224.7 | 37.7 |
| H22 | -1.182 | 0.456 | 3.285 | 110.3 | -33.2 | -215.2 |
| H23 | 1.280 | -0.874 | 1.123 | 42.3 | -182.3 | -8.8 |
| H24 | 1.849 | -3.272 | 0.753 | -151.1 | -25.6 | 151.8 |
| H25 | 0.170 | -4.929 | 1.776 | 141.3 | -842.4 | -142.2 |
| H26 | -1.710 | -4.224 | 2.996 | -129.0 | -71.1 | 15.7 |
| H27 | -2.296 | -1.838 | 3.105 | -104.0 | 50.2 | 60.0 |